# Calculated conformers (gas phase, atoms numbered as in the SMILES, hydrogens last, from a machine-learned potential, ±0.1 kcal/mol)

## C=C[C@@H](O/C=C\N)Oc1ccccc1

conformer	shape	relative energy (kcal/mol)
1	C1-C2-C3-O4 -135°; C2-C3-O4-C5 60°; C3-O4-C5-C6 -169°; C5-C6-N7-H21 -19°; C2-C3-O8-C9 164°	0.00
2	C1-C2-C3-O4 114°; C2-C3-O4-C5 63°; C3-O4-C5-C6 -144°; C5-C6-N7-H21 -18°; C2-C3-O8-C9 164°	0.39
3	C1-C2-C3-O4 -146°; C2-C3-O4-C5 -164°; C3-O4-C5-C6 -133°; C5-C6-N7-H21 22°; C2-C3-O8-C9 -72°	0.86
4	C1-C2-C3-O4 -128°; C2-C3-O4-C5 -169°; C3-O4-C5-C6 -154°; C5-C6-N7-H21 19°; C2-C3-O8-C9 100°	1.18
5	C1-C2-C3-O4 -126°; C2-C3-O4-C5 -169°; C3-O4-C5-C6 157°; C5-C6-N7-H21 -146°; C2-C3-O8-C9 100°	1.48

## C[C@@H]1CCCCC[C@@H]1S(C)(=O)=O

conformer	shape	relative energy (kcal/mol)
1	C7-C8-S9-C10 71°	0.00
2	C7-C8-S9-C10 -51°	0.75
3	C7-C8-S9-C10 45°	1.70
4	C7-C8-S9-C10 -76°	2.79
5	C7-C8-S9-C10 145°	2.88

## COOC(=O)COc1ccccc1

conformer	shape	relative energy (kcal/mol)
1	C1-O2-O3-C4 92°; O2-O3-C4-O5 -1°; O3-C4-C6-O7 29°; C4-C6-O7-C8 65°; C6-O7-C8-C9 5°	0.00
2	C1-O2-O3-C4 -90°; O2-O3-C4-O5 8°; O3-C4-C6-O7 -155°; C4-C6-O7-C8 70°; C6-O7-C8-C9 -178°	0.32
3	C1-O2-O3-C4 -92°; O2-O3-C4-O5 6°; O3-C4-C6-O7 21°; C4-C6-O7-C8 72°; C6-O7-C8-C9 178°	0.62
4	C1-O2-O3-C4 92°; O2-O3-C4-O5 -4°; O3-C4-C6-O7 23°; C4-C6-O7-C8 -178°; C6-O7-C8-C9 -179°	1.56

## COC/N=C/C=C/OC(F)(F)F

conformer	shape	relative energy (kcal/mol)
1	C1-O2-C3-N4 -178°; O2-C3-N4-C5 0°; N4-C5-C6-C7 -180°; C6-C7-O8-C9 175°; C7-O8-C9-F10 -60°	0.00
2	C1-O2-C3-N4 84°; O2-C3-N4-C5 9°; N4-C5-C6-C7 -179°; C6-C7-O8-C9 -179°; C7-O8-C9-F10 60°	0.00
3	C1-O2-C3-N4 180°; O2-C3-N4-C5 1°; N4-C5-C6-C7 180°; C6-C7-O8-C9 0°; C7-O8-C9-F10 -180°	1.09
4	C1-O2-C3-N4 -69°; O2-C3-N4-C5 -126°; N4-C5-C6-C7 180°; C6-C7-O8-C9 178°; C7-O8-C9-F10 59°	1.11
5	C1-O2-C3-N4 -69°; O2-C3-N4-C5 -130°; N4-C5-C6-C7 179°; C6-C7-O8-C9 -1°; C7-O8-C9-F10 -60°	2.20

## COC/N=C/C=C\OC(F)(F)F

conformer	shape	relative energy (kcal/mol)
1	C1-O2-C3-N4 -84°; O2-C3-N4-C5 -8°; N4-C5-C6-C7 -180°; C6-C7-O8-C9 178°; C7-O8-C9-F10 -180°	0.00
2	C1-O2-C3-N4 178°; O2-C3-N4-C5 0°; N4-C5-C6-C7 180°; C6-C7-O8-C9 179°; C7-O8-C9-F10 -180°	0.14
3	C1-O2-C3-N4 -69°; O2-C3-N4-C5 -130°; N4-C5-C6-C7 179°; C6-C7-O8-C9 -176°; C7-O8-C9-F10 60°	1.04
4	C1-O2-C3-N4 -180°; O2-C3-N4-C5 180°; N4-C5-C6-C7 180°; C6-C7-O8-C9 180°; C7-O8-C9-F10 -180°	3.94
5	C1-O2-C3-N4 179°; O2-C3-N4-C5 0°; N4-C5-C6-C7 2°; C6-C7-O8-C9 176°; C7-O8-C9-F10 59°	4.19

## COC/N=C\C=C/OC(F)(F)F

conformer	shape	relative energy (kcal/mol)
1	C1-O2-C3-N4 66°; O2-C3-N4-C5 173°; N4-C5-C6-C7 179°; C6-C7-O8-C9 -180°; C7-O8-C9-F10 59°	0.00
2	C1-O2-C3-N4 68°; O2-C3-N4-C5 58°; N4-C5-C6-C7 176°; C6-C7-O8-C9 -180°; C7-O8-C9-F10 -180°	0.58
3	C1-O2-C3-N4 67°; O2-C3-N4-C5 57°; N4-C5-C6-C7 179°; C6-C7-O8-C9 -178°; C7-O8-C9-F10 62°	0.60
4	C1-O2-C3-N4 -68°; O2-C3-N4-C5 -40°; N4-C5-C6-C7 179°; C6-C7-O8-C9 -180°; C7-O8-C9-F10 61°	0.63
5	C1-O2-C3-N4 -170°; O2-C3-N4-C5 -58°; N4-C5-C6-C7 -176°; C6-C7-O8-C9 -178°; C7-O8-C9-F10 180°	2.06